Bond strengths of CSCC(=N)c1ccccc1 (calculated, isolated molecules, 298.15 K, ±0.5 kcal/mol)

bond	radicals formed	bond dissociation enthalpy (kcal/mol)
C-S	[CH3] + N=C(C[S])c1ccccc1	74.5
C-S	C[S] + [CH2]C(=N)c1ccccc1	65.1
C-C	[CH2]SC + N=[C]c1ccccc1	81.2
C-C	CSC[C]=N + [c]1ccccc1	103.7
C-H	[CH2]SCC(=N)c1ccccc1 + [H]	94.6
C-H	CS[CH]C(=N)c1ccccc1 + [H]	85.3
N-H	CSCC(=[N])c1ccccc1 + [H]	91.9
C-H	CSCC(=N)c1[c]cccc1 + [H]	111.1
C-H	CSCC(=N)c1c[c]ccc1 + [H]	112.5
C-H	CSCC(=N)c1cc[c]cc1 + [H]	112.8